## Electron affinities of radicals (calculated, isolated molecules, 298.15 K, ±0.5 kcal/mol)

radical: anion; electron affinity (kcal/mol)
[O]N1CCCCC1: [O-]N1CCCCC1; 12.8
[O]N1CCC(F)CC1: [O-]N1CCC(F)CC1; 18.3
[O]N1CCC(S)CC1: [O-]N1CCC(S)CC1; 18.5
[O]N1CCC(Br)CC1: [O-]N1CCC(Br)CC1; 20.5
[O]CN1CCCCC1: [O-]CN1CCCCC1; 47.6
[O]C1CCN(CO)CC1: [O-]C1CCN(CO)CC1; 49.7
[O]CN1CCC(O)CC1: [O-]CN1CCC(O)CC1; 50.4
[O]CC1CCN(F)CC1: [O-]CC1CCN(F)CC1; 51.0
ON1CCC([S])CC1: ON1CCC([S-])CC1; 51.8
[S]C1CCN(Br)CC1: [S-]C1CCN(Br)CC1; 55.7